**Heats of reaction, calculated (gas phase, 298.15 K, ±0.6 kcal/mol)**

| reaction | type | heat of reaction (kcal/mol) |
| --- | --- | --- |
| ClC12SCCC1CCS2 + Cl → C1CC2CCSC2S1 + ClCl | reverse of the chlorination of a saturated carbon | 27.5 |
| ClC12CCSC1SCC2 + Cl → C1CC2CCSC2S1 + ClCl | reverse of the chlorination of a saturated carbon | 31.5 |
| O=S1CCC2CCSC21 + O → C1CC2CCSC2S1 + OO | reverse of the oxidation of the sulfur atom with hydrogen peroxide | 52.9 |